**Calculated conformers of N#C[C@H](CC(=O)O)CC(F)F (isolated molecules, atoms numbered as in the SMILES, hydrogens last, ±0.4 kJ/mol)**

conformer,shape,relative energy (kJ/mol)
1,C2-C3-C4-C5 167°; C3-C4-C5-O6 -11°; C4-C5-O7-H15 178°; C2-C3-C8-C9 -60°; C3-C8-C9-F10 -179°,0.0
2,C2-C3-C4-C5 169°; C3-C4-C5-O6 -11°; C4-C5-O7-H15 179°; C2-C3-C8-C9 57°; C3-C8-C9-F10 -174°,0.9
3,C2-C3-C4-C5 -62°; C3-C4-C5-O6 -4°; C4-C5-O7-H15 -180°; C2-C3-C8-C9 -60°; C3-C8-C9-F10 -177°,3.2
4,C2-C3-C4-C5 -66°; C3-C4-C5-O6 -1°; C4-C5-O7-H15 -180°; C2-C3-C8-C9 -175°; C3-C8-C9-F10 -71°,4.1
5,C2-C3-C4-C5 166°; C3-C4-C5-O6 -8°; C4-C5-O7-H15 179°; C2-C3-C8-C9 -78°; C3-C8-C9-F10 -180°,5.8